Conformers (computed, gas phase, atoms numbered as in the SMILES, hydrogens last, machine-learned potential, ±0.4 kJ/mol):

**CS[C@H]1NCC[C@H]1N[C@H]1C[C@H](/C=N/c2ccccc2)CCO1**

conformer: shape, ΔE (kJ/mol)
1: C1-S2-C3-N4 132°; C6-C7-N8-C9 -158°; C7-N8-C9-C10 178°; C10-C11-C12-N13 128°; C12-N13-C14-C15 48°; N8 on C9 equatorial; C12 on C11 axial, 0.00
2: C1-S2-C3-N4 153°; C6-C7-N8-C9 -175°; C7-N8-C9-C10 81°; C10-C11-C12-N13 1°; C12-N13-C14-C15 44°; N8 on C9 equatorial; C12 on C11 axial, 6.00
3: C1-S2-C3-N4 65°; C6-C7-N8-C9 169°; C7-N8-C9-C10 64°; C10-C11-C12-N13 13°; C12-N13-C14-C15 -139°; N8 on C9 equatorial; C12 on C11 axial, 6.23
4: C1-S2-C3-N4 65°; C6-C7-N8-C9 59°; C7-N8-C9-C10 151°; C10-C11-C12-N13 118°; C12-N13-C14-C15 134°; N8 on C9 axial; C12 on C11 equatorial, 16.14
5: C1-S2-C3-N4 -55°; C6-C7-N8-C9 -79°; C7-N8-C9-C10 177°; C10-C11-C12-N13 -124°; C12-N13-C14-C15 46°, 20.06

**CS[C@H]1NCC[C@H]1N[C@@H]1C[C@H](/C=N/c2ccccc2)CCO1**

1: C1-S2-C3-N4 58°; C6-C7-N8-C9 -80°; C7-N8-C9-C10 -177°; C10-C11-C12-N13 -127°; C12-N13-C14-C15 -48°; N8 on C9 equatorial; C12 on C11 equatorial, 0.00
2: C1-S2-C3-N4 -39°; C6-C7-N8-C9 -96°; C7-N8-C9-C10 64°; C10-C11-C12-N13 -126°; C12-N13-C14-C15 -49°; N8 on C9 equatorial; C12 on C11 equatorial, 9.96
3: C1-S2-C3-N4 -45°; C6-C7-N8-C9 -152°; C7-N8-C9-C10 -173°; C10-C11-C12-N13 -127°; C12-N13-C14-C15 -137°; N8 on C9 equatorial; C12 on C11 equatorial, 14.11
4: C1-S2-C3-N4 59°; C6-C7-N8-C9 179°; C7-N8-C9-C10 -163°; C10-C11-C12-N13 117°; C12-N13-C14-C15 -48°, 14.90
5: C1-S2-C3-N4 63°; C6-C7-N8-C9 -53°; C7-N8-C9-C10 -72°; C10-C11-C12-N13 -124°; C12-N13-C14-C15 -48°; N8 on C9 equatorial; C12 on C11 equatorial, 15.51